Electron affinities of radicals (calculated, isolated molecules, 298.15 K, machine-learned potential, ±0.4 kcal/mol):

radical: anion | electron affinity (kcal/mol)
[NH]CCOCF: [NH-]CCOCF | 26.2
[NH]CCOCCl: [NH-]CCOCCl | 28.8
NCCOCC[O]: NCCOCC[O-] | 53.7